Bond dissociation enthalpy by substituent, computed (isolated molecules, 298.15 K, ±2 kJ/mol):

substituent: molecule, product, bond dissociation enthalpy (kJ/mol)
4-methoxyphenyl: COc1ccc(CC(=O)OC(=O)CC2CO2)cc1, COc1ccc([CH]C(=O)OC(=O)CC2CO2)cc1 + [H], 346
acetamido: CC(=O)NCC(=O)OC(=O)CC1CO1, CC(=O)N[CH]C(=O)OC(=O)CC1CO1 + [H], 353
methoxy: COCC(=O)OC(=O)CC1CO1, CO[CH]C(=O)OC(=O)CC1CO1 + [H], 359
2-hydroxyethyl: O=C(CCCO)OC(=O)CC1CO1, O=C([CH]CCO)OC(=O)CC1CO1 + [H], 389
H: CC(=O)OC(=O)CC1CO1, [CH2]C(=O)OC(=O)CC1CO1 + [H], 413